# Conformers (computed, isolated molecules, atoms numbered as in the SMILES, hydrogens last, ±0.4 kJ/mol)

## O=C(O)/N=C/C=C/F

conformer: shape, relative energy (kJ/mol)
- 1: O1-C2-O3-H9 -180°; O1-C2-N4-C5 0°; N4-C5-C6-C7 -180°, 0.00
- 2: O1-C2-O3-H9 0°; O1-C2-N4-C5 0°; N4-C5-C6-C7 180°, 0.19
- 3: O1-C2-O3-H9 0°; O1-C2-N4-C5 0°; N4-C5-C6-C7 0°, 8.23
- 4: O1-C2-O3-H9 -180°; O1-C2-N4-C5 -1°; N4-C5-C6-C7 0°, 10.07
- 5: O1-C2-O3-H9 0°; O1-C2-N4-C5 -178°; N4-C5-C6-C7 180°, 11.09

## O=C(O)/N=C/C=C/O

- 1: O1-C2-O3-H9 -180°; O1-C2-N4-C5 0°; N4-C5-C6-C7 -180°; C6-C7-O8-H13 0°, 0.00
- 2: O1-C2-O3-H9 0°; O1-C2-N4-C5 0°; N4-C5-C6-C7 -180°; C6-C7-O8-H13 0°, 0.45
- 3: O1-C2-O3-H9 180°; O1-C2-N4-C5 -1°; N4-C5-C6-C7 180°; C6-C7-O8-H13 180°, 4.04
- 4: O1-C2-O3-H9 0°; O1-C2-N4-C5 0°; N4-C5-C6-C7 -180°; C6-C7-O8-H13 180°, 5.44
- 5: O1-C2-O3-H9 0°; O1-C2-N4-C5 -1°; N4-C5-C6-C7 0°; C6-C7-O8-H13 0°, 9.76